Calculated conformers (isolated molecules, atoms numbered as in the SMILES, hydrogens last, from a machine-learned potential, ±0.1 kcal/mol)

CC(C)(C)[C@H]1CCC[C@H](N(N)/C=N\O)C1:

conformer: shape | ΔE (kcal/mol)
- 1: C1-C2-C5-C6 -70°; C8-C9-N10-N11 -164°; C9-N10-N11-H33 150°; C9-N10-C12-N13 -175°; C12-N13-O14-H36 177°; C2 on C5 equatorial; N10 on C9 axial; hydrogen bond N11-H···O14 2.15 Å | 0.00
- 2: C1-C2-C5-C6 174°; C8-C9-N10-N11 -161°; C9-N10-N11-H33 150°; C9-N10-C12-N13 -175°; C12-N13-O14-H36 176°; C2 on C5 equatorial; N10 on C9 axial; hydrogen bond N11-H···O14 2.15 Å | 0.02
- 3: C1-C2-C5-C6 60°; C8-C9-N10-N11 -66°; C9-N10-N11-H33 102°; C9-N10-C12-N13 -179°; C12-N13-O14-H36 -176°; C2 on C5 equatorial; N10 on C9 axial | 2.12
- 4: C1-C2-C5-C6 -61°; C8-C9-N10-N11 -38°; C9-N10-N11-H33 -46°; C9-N10-C12-N13 -28°; C12-N13-O14-H36 -178°; C2 on C5 equatorial; N10 on C9 axial | 2.97

CC(C)(C)[C@H]1CCC[C@@H](NO)N1:

- 1: C1-C2-C5-C6 60°; C8-C9-N10-O11 -57°; C9-N10-O11-H31 -125°; C2 on C5 equatorial; N10 on C9 equatorial | 0.00
- 2: C1-C2-C5-C6 -59°; C8-C9-N10-O11 -171°; C9-N10-O11-H31 -127°; C2 on C5 equatorial; N10 on C9 equatorial | 0.24
- 3: C1-C2-C5-C6 170°; C8-C9-N10-O11 59°; C9-N10-O11-H31 124°; C2 on C5 equatorial; N10 on C9 equatorial | 2.46
- 4: C1-C2-C5-C6 -179°; C8-C9-N10-O11 66°; C9-N10-O11-H31 -124°; C2 on C5 equatorial; N10 on C9 equatorial | 2.57
- 5: C1-C2-C5-C6 -54°; C8-C9-N10-O11 178°; C9-N10-O11-H31 123° | 3.43

CC(C)(C)[C@H]1CCC[C@H](Nc2cccc3ccccc23)N1:

- 1: C1-C2-C5-C6 -179°; C8-C9-N10-C11 -175°; C9-N10-C11-C12 -29°; C2 on C5 equatorial; N10 on C9 axial | 0.00
- 2: C1-C2-C5-C6 -68°; C8-C9-N10-C11 160°; C9-N10-C11-C12 16°; C2 on C5 equatorial; N10 on C9 axial | 2.45
- 3: C1-C2-C5-C6 51°; C8-C9-N10-C11 179°; C9-N10-C11-C12 -11°; C2 on C5 equatorial; N10 on C9 axial | 2.89
- 4: C1-C2-C5-C6 60°; C8-C9-N10-C11 -180°; C9-N10-C11-C12 -51°; C2 on C5 equatorial; N10 on C9 axial | 3.75

CC(C)(C)[C@H]1CCC[C@H](OC(=O)[C@@]2([N+](=O)[O-])CCNCS2)[C@@H]1S:

- 1: C1-C2-C5-C6 -168°; C8-C9-O10-C11 155°; C9-O10-C11-O12 -4°; O10-C11-C13-N14 -63°; C11-C13-N14-O15 -35°; C2 on C5 axial; O10 on C9 equatorial; S23 on C22 axial; C11 on C13 equatorial; N14 on C13 axial | 0.00
- 2: C1-C2-C5-C6 -168°; C8-C9-O10-C11 81°; C9-O10-C11-O12 4°; O10-C11-C13-N14 56°; C11-C13-N14-O15 -139°; C2 on C5 axial; O10 on C9 equatorial; S23 on C22 axial; C11 on C13 equatorial; N14 on C13 axial | 1.05
- 3: C1-C2-C5-C6 153°; C8-C9-O10-C11 83°; C9-O10-C11-O12 2°; O10-C11-C13-N14 63°; C11-C13-N14-O15 -152° | 1.36
- 4: C1-C2-C5-C6 51°; C8-C9-O10-C11 160°; C9-O10-C11-O12 -4°; O10-C11-C13-N14 -109°; C11-C13-N14-O15 -140° | 2.23
- 5: C1-C2-C5-C6 -71°; C8-C9-O10-C11 80°; C9-O10-C11-O12 5°; O10-C11-C13-N14 63°; C11-C13-N14-O15 -152° | 3.12

CC(C)(C)[C@H]1CCC[C@@H](OC(=O)[C@]2([N+](=O)[O-])CCNCS2)[C@H]1S:

- 1: C1-C2-C5-C6 -45°; C8-C9-O10-C11 -84°; C9-O10-C11-O12 -5°; O10-C11-C13-N14 -61°; C11-C13-N14-O15 -40°; C2 on C5 equatorial; O10 on C9 equatorial; S23 on C22 axial; C11 on C13 equatorial; N14 on C13 axial | 0.00
- 2: C1-C2-C5-C6 -166°; C8-C9-O10-C11 -162°; C9-O10-C11-O12 4°; O10-C11-C13-N14 119°; C11-C13-N14-O15 138° | 1.67
- 3: C1-C2-C5-C6 -167°; C8-C9-O10-C11 -83°; C9-O10-C11-O12 -2°; O10-C11-C13-N14 129°; C11-C13-N14-O15 134° | 2.84
- 4: C1-C2-C5-C6 75°; C8-C9-O10-C11 -86°; C9-O10-C11-O12 3°; O10-C11-C13-N14 50°; C11-C13-N14-O15 -129° | 3.85

CC(C)(C)[C@H]1CCC[C@@H](OC(=O)[C@]2([N+](=O)[O-])CCNCS2)[C@@H]1S:

- 1: C1-C2-C5-C6 -84°; C8-C9-O10-C11 -85°; C9-O10-C11-O12 -5°; O10-C11-C13-N14 -62°; C11-C13-N14-O15 -39° | 0.00
- 2: C1-C2-C5-C6 36°; C8-C9-O10-C11 -88°; C9-O10-C11-O12 -1°; O10-C11-C13-N14 118°; C11-C13-N14-O15 136° | 2.62
- 3: C1-C2-C5-C6 160°; C8-C9-O10-C11 -86°; C9-O10-C11-O12 -4°; O10-C11-C13-N14 -58°; C11-C13-N14-O15 -42° | 3.19
- 4: C1-C2-C5-C6 50°; C8-C9-O10-C11 61°; C9-O10-C11-O12 2°; O10-C11-C13-N14 -57°; C11-C13-N14-O15 -41° | 5.21
- 5: C1-C2-C5-C6 167°; C8-C9-O10-C11 -96°; C9-O10-C11-O12 -3°; O10-C11-C13-N14 -60°; C11-C13-N14-O15 -41° | 5.24